# Enthalpies of isomers (calculated, gas phase, 298.15 K)

## C13H22N2S (±0.7 kcal/mol)

isomer                                           enthalpy above the lowest of these (kcal/mol)
C(=N\[C@@H]1CC[C@@H]2CCC[C@@H]21)/[C@@H]1CNCSC1  0.0
C#C[C@@]12C[C@H](N(C)C)C[C@@H](N)C[C@@H]1CCS2    39.1

## C16H25FO (±0.3 kcal/mol)

isomer                                              enthalpy above the lowest of these (kcal/mol)
C#CCO[C@@]1(CF)C[C@@H]2CCC[C@@H](C(C)(C)C)[C@H]21   9.6
C#CCO[C@@]1(CF)C[C@@H]2CCC[C@@H](C(C)(C)C)[C@@H]21  0.0
C#CCO[C@@]1(CF)C[C@@H]2CCC[C@H](C(C)(C)C)[C@H]21    2.8
C#CCO[C@@]1(CF)C[C@@H]2CCC[C@H](C(C)(C)C)[C@@H]21   1.5

## C8H11BrO2 (±0.5 kcal/mol)

isomer                   enthalpy above the lowest of these (kcal/mol)
C#CC[C@@H](Br)CCC(=O)OC  0.0
C=C(Br)CO/C=C\CC(C)=O    5.1